Bond lengths and angles of CC(=O)N[C@@H]1C[C@H](N(CC(F)F)c2cnnnc2)CCC[C@H](Cl)N1, calculated (isolated molecules, atoms numbered as in the SMILES, hydrogens last)

bond      length (Å)
C1-C2     1.506
C2=O3     1.223
C2-N4     1.359
N4-C5     1.458
C5-C6     1.522
C6-C7     1.533
C7-N8     1.473
N8-C9     1.447
C9-C10    1.513
C10-F11   1.356
C10-F12   1.361
N8-C13    1.369
C13:C14   1.401
C14:N15   1.328
N15:N16   1.324
N16:N17   1.320
N17:C18   1.330
C7-C19    1.545
C19-C20   1.538
C20-C21   1.531
C21-C22   1.516
C22-Cl23  1.832
C22-N24   1.417
N24-C5    1.437
C18:C13   1.398
C1-H25    1.087
C1-H26    1.087
C1-H27    1.088
N4-H28    1.005
C5-H29    1.094
C6-H30    1.093
C6-H31    1.090
C7-H32    1.091
C9-H33    1.093
C9-H34    1.089
C10-H35   1.090
C14-H36   1.080
C18-H37   1.078
C19-H38   1.092
C19-H39   1.090
C20-H40   1.094
C20-H41   1.090
C21-H42   1.089
C21-H43   1.094
C22-H44   1.087
N24-H45   1.008

angle      value (degrees)
C1-C2-O3   122.4
C1-C2-N4   116.3
O3-C2-N4   121.3
C2-N4-C5   119.7
N4-C5-C6   110.9
N4-C5-N24  109.5
C6-C5-N24  112.3
C5-C6-C7   110.9
C6-C7-N8   111.2
C6-C7-C19  116.9
N8-C7-C19  111.9
C7-N8-C9   115.1
C7-N8-C13  122.5
C9-N8-C13  119.8